Calculated positions (Å), a relaxed molecule. Atoms in the order of the SMILES, hydrogens last

**C=CC[C@H]1N[C@@H]1CC#N**

19
C=CC[C@H]1N[C@@H]1CC#N
C 2.363 1.541 0.934
C 1.358 1.456 0.063
C 1.227 0.362 -0.951
C 0.230 -0.714 -0.572
N 0.238 -1.290 0.780
C -0.894 -0.463 0.347
C -2.195 -1.212 0.193
C -3.092 -0.538 -0.747
N -3.778 0.017 -1.494
H 2.417 2.340 1.659
H 3.169 0.818 0.930
H 0.573 2.203 0.087
H 0.927 0.780 -1.913
H 2.201 -0.113 -1.097
H 0.074 -1.460 -1.343
H 0.844 -0.728 1.371
H -0.978 0.528 0.773
H -2.698 -1.310 1.155
H -1.986 -2.217 -0.172

Angles: C1–C2–C3 124°, C2–C3–C4 114°, C3–C4–N5 120°, C3–C4–C6 122°, N5–C4–C6 60°, C4–N5–C6 60°, C4–C6–N5 60°, C4–C6–C7 121°, N5–C6–C7 115°, C6–C7–C8 111°, C7–C8–N9 178°